# Computed heats of reaction (gas phase, 298.15 K, ±0.03 eV)

reaction: ΔH (eV)
- CC(=O)NC(C)N + O=CNCO -> CC(=O)NC(N)C(=O)NCO + C (methane): -0.545
- CC(=O)NC(N)(Cl)C(=O)NCO + Cl (hydrogen chloride) -> CC(=O)NC(N)C(=O)NCO + ClCl (chlorine): 1.146
- CC(=O)O (acetic acid) + NC(N)C(=O)NCO -> CC(=O)NC(N)C(=O)NCO + O (water): -0.306
- CC(=O)NC(N)C(=O)O + NCO -> CC(=O)NC(N)C(=O)NCO + O (water): -0.387
- NC(NC(=O)CCl)C(=O)NCO + Cl (hydrogen chloride) -> CC(=O)NC(N)C(=O)NCO + ClCl (chlorine): 1.127
- CC(=O)NC(N)C(=O)NC=O + [H][H] (hydrogen) -> CC(=O)NC(N)C(=O)NCO: -0.492
- CC(=O)NC(C)N + CS(=O)(=O)CNC=O -> CC(=O)NC(N)C(=O)NCS(C)(=O)=O + C (methane): -0.532
- CC(=O)NC(N)C(=O)O + CS(=O)(=O)CN -> CC(=O)NC(N)C(=O)NCS(C)(=O)=O + O (water): -0.347
- CC(=O)O (acetic acid) + CS(=O)(=O)CNC(=O)C(N)N -> CC(=O)NC(N)C(=O)NCS(C)(=O)=O + O (water): -0.263
- CC(=O)NC(N)C(=O)NC(Cl)S(C)(=O)=O + Cl (hydrogen chloride) -> CC(=O)NC(N)C(=O)NCS(C)(=O)=O + ClCl (chlorine): 1.042
- CC(=O)NC(N)C(=O)NCS(=O)(=O)CCl + Cl (hydrogen chloride) -> CC(=O)NC(N)C(=O)NCS(C)(=O)=O + ClCl (chlorine): 1.001
- CC (ethane) + NC(NC=O)C(=O)NC[N+](=O)[O-] -> CC(=O)NC(N)C(=O)NC[N+](=O)[O-] + C (methane): -0.427
- CC(=O)NC(N)C(=O)O + NC[N+](=O)[O-] -> CC(=O)NC(N)C(=O)NC[N+](=O)[O-] + O (water): -0.318
- CC(=O)NC(N)(Cl)C(=O)NC[N+](=O)[O-] + Cl (hydrogen chloride) -> CC(=O)NC(N)C(=O)NC[N+](=O)[O-] + ClCl (chlorine): 1.175
- CC(=O)NC(C)N + O=CNC[N+](=O)[O-] -> CC(=O)NC(N)C(=O)NC[N+](=O)[O-] + C (methane): -0.588
- CC(=O)O (acetic acid) + NC(N)C(=O)NC[N+](=O)[O-] -> CC(=O)NC(N)C(=O)NC[N+](=O)[O-] + O (water): -0.307
- NC(NC(=O)CCl)C(=O)NC[N+](=O)[O-] + Cl (hydrogen chloride) -> CC(=O)NC(N)C(=O)NC[N+](=O)[O-] + ClCl (chlorine): 1.125
- CC(=O)NC(N)C(=O)NCN + 2 O (water) -> CC(=O)NC(N)C(=O)NC[N+](=O)[O-] + 3 [H][H] (hydrogen): 4.611
- CC(=O)NC(N)C(=O)O + NC[SiH3] -> CC(=O)NC(N)C(=O)NC[SiH3] + O (water): -0.433
- CC(=O)O (acetic acid) + NC(N)C(=O)NC[SiH3] -> CC(=O)NC(N)C(=O)NC[SiH3] + O (water): -0.310
- CC(=O)NC(N)(Cl)C(=O)NC[SiH3] + Cl (hydrogen chloride) -> CC(=O)NC(N)C(=O)NC[SiH3] + ClCl (chlorine): 1.213
- CC(=O)NC(C)N + O=CNC[SiH3] -> CC(=O)NC(N)C(=O)NC[SiH3] + C (methane): -0.557
- CC(=O)NC(N)C(=O)NC([SiH3])Cl + Cl (hydrogen chloride) -> CC(=O)NC(N)C(=O)NC[SiH3] + ClCl (chlorine): 1.271
- CC(=O)O (acetic acid) + NC(N)C(=O)NCc1ccccc1 -> CC(=O)NC(N)C(=O)NCc1ccccc1 + O (water): -0.316
- CC(=O)NC(N)(Cl)C(=O)NCc1ccccc1 + Cl (hydrogen chloride) -> CC(=O)NC(N)C(=O)NCc1ccccc1 + ClCl (chlorine): 1.129
- CC(=O)NC(C)N + O=CNCc1ccccc1 -> CC(=O)NC(N)C(=O)NCc1ccccc1 + C (methane): -0.561
- CC(=O)NC(N)C(=O)NCc1ccc(Cl)cc1 + Cl (hydrogen chloride) -> CC(=O)NC(N)C(=O)NCc1ccccc1 + ClCl (chlorine): 1.262
- CNC(=O)C(N)NC(C)=O + Cc1ccccc1 (toluene) -> CC(=O)NC(N)C(=O)NCc1ccccc1 + C (methane): -0.177
- CC(=O)NC(N)C(=O)NC(Cl)c1ccccc1 + Cl (hydrogen chloride) -> CC(=O)NC(N)C(=O)NCc1ccccc1 + ClCl (chlorine): 1.156
- CC(=O)NC(N)C(=O)NCc1cccc(Cl)c1 + Cl (hydrogen chloride) -> CC(=O)NC(N)C(=O)NCc1ccccc1 + ClCl (chlorine): 1.252
- CC(=O)NC(N)C(=O)O + NCc1ccccc1 (aminomethylbenzene) -> CC(=O)NC(N)C(=O)NCc1ccccc1 + O (water): -0.446
- N#CC(N)C(=O)NCNC(=O)CCl + Cl (hydrogen chloride) -> CC(=O)NCNC(=O)C(N)C#N + ClCl (chlorine): 1.121
- CC(=O)NCNC(=O)C(N)C(N)=O -> CC(=O)NCNC(=O)C(N)C#N + O (water): 1.168
- CC(=O)NC(Cl)NC(=O)C(N)C#N + Cl (hydrogen chloride) -> CC(=O)NCNC(=O)C(N)C#N + ClCl (chlorine): 1.131
- CC(=O)O (acetic acid) + N#CC(N)C(=O)NCN -> CC(=O)NCNC(=O)C(N)C#N + O (water): -0.263
- CC (ethane) + N#CC(N)C(=O)NCNC=O -> CC(=O)NCNC(=O)C(N)C#N + C (methane): -0.406